Relaxed molecules, calculated positions (Å). Atoms in the order of the SMILES, hydrogens last

atom	x (Å)	y (Å)	z (Å)
C1	1.43	-1.21	-5.31
C2	2.17	-0.99	-4.39
C3	3.07	-0.72	-3.27
C4	2.40	-0.74	-1.92
C5	1.10	-0.95	-1.75
O6	0.41	-0.98	-0.58
C7	1.17	-0.73	0.59
C8	0.24	-0.72	1.77
C9	0.50	-1.50	2.82
C10	-0.90	0.21	1.74
C11	-0.86	1.38	0.97
C12	-1.91	2.28	0.97
C13	-3.05	2.02	1.74
C14	-4.14	2.95	1.75
N15	-5.02	3.70	1.76
C16	-3.12	0.84	2.49
C17	-2.06	-0.05	2.48
H18	0.78	-1.40	-6.13
H19	3.87	-1.47	-3.28
H20	3.55	0.24	-3.43
H21	3.06	-0.56	-1.07
H22	0.44	-1.14	-2.58
H23	1.93	-1.51	0.72
H24	1.69	0.23	0.50
H25	-0.10	-1.46	3.72
H26	1.34	-2.19	2.81
H27	0.01	1.60	0.36
H28	-1.86	3.19	0.39
H29	-4.01	0.63	3.06
H30	-2.14	-0.97	3.04

Bonds of each atom but hydrogen, with their lengths:
C1: C2 1.20, H18 1.06
C2: C1 1.20, C3 1.46
C3: C2 1.46, C4 1.51, H19 1.10, H20 1.09
C4: C3 1.51, C5 1.33, H21 1.09
C5: C4 1.33, O6 1.36, H22 1.08
O6: C5 1.36, C7 1.42
C7: O6 1.42, C8 1.50, H23 1.10, H24 1.10
C8: C7 1.50, C9 1.33, C10 1.47
C9: C8 1.33, H25 1.08, H26 1.09
C10: C8 1.47, C11 1.40, C17 1.40
C11: C10 1.40, C12 1.38, H27 1.09
C12: C11 1.38, C13 1.40, H28 1.08
C13: C12 1.40, C14 1.43, C16 1.40
C14: C13 1.43, N15 1.16
N15: C14 1.16
C16: C13 1.40, C17 1.38, H29 1.08
C17: C10 1.40, C16 1.38, H30 1.08

Double bonds: C4=C5, C8=C9
Triple bonds: C1#C2, C14#N15
Aromatic bonds: C10:C11, C10:C17, C11:C12, C12:C13, C13:C16, C16:C17

SMILES: C#CC/C=C/OCC(=C)c1ccc(C#N)cc1

atom	x (Å)	y (Å)	z (Å)
C1	2.48	-0.04	-0.20
C2	2.04	1.22	-0.24
C3	2.87	2.36	-0.77
C4	0.66	1.55	0.23
S5	-0.45	2.12	-1.12
S6	-0.50	0.57	-2.42
C7	-1.91	-0.43	-1.82
C8	-1.71	-0.95	-0.43
C9	-0.84	-2.01	-0.19
C10	-0.60	-2.46	1.10
C11	-1.25	-1.82	2.15
F12	-1.02	-2.25	3.41
C13	-2.12	-0.77	1.95
C14	-2.35	-0.34	0.65
H15	1.86	-0.83	0.18
H16	3.48	-0.29	-0.53
H17	3.86	2.02	-1.05
H18	2.97	3.14	-0.01
H19	2.39	2.81	-1.64
H20	0.20	0.70	0.73
H21	0.66	2.40	0.90
H22	-2.81	0.17	-1.89
H23	-1.98	-1.24	-2.55
H24	-0.33	-2.49	-1.02
H25	0.07	-3.28	1.31
H26	-2.61	-0.31	2.79
H27	-3.03	0.48	0.47

Bonds of each atom but hydrogen, with their lengths:
C1: C2 1.34, H15 1.07, H16 1.08
C2: C1 1.34, C3 1.51, C4 1.49
C3: C2 1.51, H17 1.08, H18 1.09, H19 1.09
C4: C2 1.49, S5 1.84, H20 1.09, H21 1.08
S5: C4 1.84, S6 2.02
S6: S5 2.02, C7 1.83
C7: S6 1.83, C8 1.50, H22 1.08, H23 1.09
C8: C7 1.50, C9 1.39, C14 1.40
C9: C8 1.39, C10 1.39, H24 1.09
C10: C9 1.39, C11 1.39, H25 1.08
C11: C10 1.39, F12 1.35, C13 1.38
F12: C11 1.35
C13: C11 1.38, C14 1.39, H26 1.08
C14: C8 1.40, C13 1.39, H27 1.08

Double bond: C1=C2
Aromatic bonds: C8:C9, C8:C14, C9:C10, C10:C11, C11:C13, C13:C14

SMILES: C=C(C)CSSCc1ccc(F)cc1

atom	x (Å)	y (Å)	z (Å)
C1	1.81	-1.24	0.88
O2	0.87	-1.23	-0.19
C3	0.09	-0.07	-0.28
C4	-0.76	-0.37	-1.51
F5	-1.53	0.74	-1.83
O6	0.87	1.08	-0.44
C7	1.65	1.13	-1.63
N8	-0.63	0.14	0.95
C9	-1.31	1.42	1.09
C10	-1.52	-0.96	1.30
H11	2.37	-2.16	0.77
H12	1.30	-1.23	1.85
H13	2.47	-0.38	0.83
H14	-1.43	-1.20	-1.31
H15	-0.13	-0.61	-2.37
H16	2.17	0.18	-1.80
H17	1.03	1.37	-2.49
H18	2.37	1.92	-1.48
H19	-0.64	2.23	0.83
H20	-2.22	1.49	0.48
H21	-1.60	1.53	2.14
H22	-2.45	-0.96	0.72
H23	-1.78	-0.87	2.35
H24	-1.01	-1.91	1.15

Bonds of each atom but hydrogen, with their lengths:
C1: O2 1.42, H11 1.08, H12 1.10, H13 1.09
O2: C1 1.42, C3 1.40
C3: O2 1.40, C4 1.52, O6 1.40, N8 1.44
C4: C3 1.52, F5 1.39, H14 1.09, H15 1.09
F5: C4 1.39
O6: C3 1.40, C7 1.42
C7: O6 1.42, H16 1.10, H17 1.09, H18 1.08
N8: C3 1.44, C9 1.46, C10 1.46
C9: N8 1.46, H19 1.08, H20 1.10, H21 1.09
C10: N8 1.46, H22 1.10, H23 1.09, H24 1.09

SMILES: COC(CF)(OC)N(C)C

atom	x (Å)	y (Å)	z (Å)
C1	1.37	-0.41	2.27
Si2	1.00	0.63	0.77
C3	2.51	0.81	-0.31
C4	0.36	2.31	1.25
C5	-0.33	-0.26	-0.21
C6	-0.96	-1.45	0.10
C7	-1.93	-1.85	-0.84
C8	-2.01	-0.94	-1.86
N9	-2.89	-1.02	-2.99
O10	-3.63	-1.99	-3.07
O11	-2.83	-0.11	-3.81
S12	-0.94	0.38	-1.68
H13	2.14	0.07	2.88
H14	1.74	-1.40	1.98
H15	0.49	-0.54	2.89
H16	2.28	1.38	-1.21
H17	3.30	1.34	0.22
H18	2.90	-0.16	-0.62
H19	0.10	2.90	0.38
H20	1.11	2.86	1.82
H21	-0.53	2.23	1.87
H22	-0.72	-2.02	0.99
H23	-2.53	-2.75	-0.80

Bonds of each atom but hydrogen, with their lengths:
C1: Si2 1.86, H13 1.09, H14 1.10, H15 1.08
Si2: C1 1.86, C3 1.87, C4 1.86, C5 1.88
C3: Si2 1.87, H16 1.09, H17 1.09, H18 1.09
C4: Si2 1.86, H19 1.08, H20 1.09, H21 1.09
C5: Si2 1.88, C6 1.38, S12 1.72
C6: C5 1.38, C7 1.41, H22 1.08
C7: C6 1.41, C8 1.37, H23 1.08
C8: C7 1.37, N9 1.43, S12 1.71
N9: C8 1.43, O10 1.22, O11 1.23
O10: N9 1.22
O11: N9 1.23
S12: C5 1.72, C8 1.71

Double bond: N9=O10
Aromatic bonds: C5:C6, C5:S12, C6:C7, C7:C8, C8:S12

SMILES: C[Si](C)(C)c1ccc([N+](=O)[O-])s1

atom	x (Å)	y (Å)	z (Å)
C1	0.43	3.35	-1.46
C2	0.26	2.22	-1.07
C3	0.10	0.86	-0.54
O4	-0.90	0.23	-1.30
C5	-0.30	0.92	0.95
C6	-0.68	-0.39	1.44
C7	-1.03	-1.50	1.78
C8	-1.41	-2.83	2.23
O9	1.31	0.15	-0.57
C10	1.86	0.00	-1.87
H11	0.56	4.34	-1.82
H12	-1.14	-0.57	-0.82
H13	0.55	1.32	1.51
H14	-1.13	1.62	1.04
H15	-2.49	-2.96	2.22
H16	-0.97	-3.60	1.60
H17	-1.07	-3.01	3.25
H18	1.16	-0.49	-2.54
H19	2.15	0.96	-2.28
H20	2.74	-0.62	-1.75

Bonds of each atom but hydrogen, with their lengths:
C1: C2 1.21, H11 1.06
C2: C1 1.21, C3 1.47
C3: C2 1.47, O4 1.41, C5 1.54, O9 1.40
O4: C3 1.41, H12 0.96
C5: C3 1.54, C6 1.45, H13 1.09, H14 1.09
C6: C5 1.45, C7 1.21
C7: C6 1.21, C8 1.45
C8: C7 1.45, H15 1.09, H16 1.09, H17 1.09
O9: C3 1.40, C10 1.42
C10: O9 1.42, H18 1.09, H19 1.08, H20 1.08

Triple bonds: C1#C2, C6#C7

SMILES: C#C[C@](O)(CC#CC)OC

atom	x (Å)	y (Å)	z (Å)
C1	0.34	-0.19	-2.16
O2	0.59	-1.26	-1.27
C3	1.06	-0.82	-0.02
C4	0.06	-0.06	0.77
C5	-0.08	1.23	1.15
N6	-1.26	1.38	1.88
C7	-1.75	0.19	1.90
O8	-1.02	-0.75	1.26
H9	1.25	0.41	-2.31
H10	-0.45	0.46	-1.80
H11	0.05	-0.63	-3.11
H12	1.36	-1.72	0.52
H13	1.94	-0.18	-0.14
H14	0.57	2.06	0.94
H15	-2.66	-0.14	2.37

Bonds of each atom but hydrogen, with their lengths:
C1: O2 1.41, H9 1.10, H10 1.08, H11 1.09
O2: C1 1.41, C3 1.41
C3: O2 1.41, C4 1.48, H12 1.09, H13 1.09
C4: C3 1.48, C5 1.35, O8 1.37
C5: C4 1.35, N6 1.40, H14 1.07
N6: C5 1.40, C7 1.29
C7: N6 1.29, O8 1.35, H15 1.08
O8: C4 1.37, C7 1.35

Aromatic bonds: C4:C5, C4:O8, C5:N6, N6:C7, C7:O8

SMILES: COCc1cnco1